Relaxed molecules: calculated positions (Å); atoms in the order of the SMILES, hydrogens last

**C=C(/C=C\[SiH3])C(C)(C)C**

atom x y z
C1 1.057 1.424 0.264
C2 0.073 0.592 -0.103
C3 -0.133 0.304 -1.536
C4 0.840 -0.013 -2.409
Si5 2.636 -0.310 -2.029
C6 -0.875 -0.082 0.879
C7 -0.479 0.184 2.328
C8 -2.299 0.444 0.662
C9 -0.852 -1.594 0.634
H10 1.662 1.919 -0.484
H11 1.268 1.654 1.297
H12 -1.157 0.343 -1.893
H13 0.528 -0.165 -3.438
H14 3.162 -1.235 -3.054
H15 2.815 -0.913 -0.695
H16 3.439 0.930 -2.098
H17 -0.514 1.248 2.565
H18 -1.174 -0.331 2.992
H19 0.525 -0.185 2.538
H20 -2.341 1.521 0.822
H21 -2.978 -0.036 1.368
H22 -2.663 0.231 -0.343
H23 0.153 -1.994 0.781
H24 -1.167 -1.840 -0.379
H25 -1.526 -2.095 1.331

Double bonds: C1=C2, C3=C4

**C=C(C)CBc1ccc(C(F)(F)F)cc1**

atom x y z
C1 -2.217 1.644 -0.751
C2 -2.755 0.433 -0.945
C3 -4.180 0.126 -0.603
C4 -1.911 -0.730 -1.430
B5 -1.180 -1.011 -0.078
C6 0.303 -0.636 0.209
C7 1.165 -0.129 -0.774
C8 2.487 0.182 -0.490
C9 2.973 -0.017 0.799
C10 4.388 0.358 1.128
F11 4.469 1.617 1.582
F12 5.189 0.278 0.061
F13 4.906 -0.430 2.075
C14 2.147 -0.518 1.799
C15 0.826 -0.823 1.498
H16 -1.180 1.843 -0.981
H17 -2.812 2.464 -0.372
H18 -4.687 0.991 -0.184
H19 -4.230 -0.692 0.117
H20 -4.719 -0.200 -1.495
H21 -2.558 -1.542 -1.760
H22 -1.264 -0.432 -2.252
H23 -1.816 -1.475 0.822
H24 0.800 0.021 -1.781
H25 3.141 0.566 -1.259
H26 2.536 -0.673 2.794
H27 0.181 -1.216 2.272

Double bond: C1=C2
Aromatic bonds: C6:C7, C6:C15, C7:C8, C8:C9, C9:C14, C14:C15

**C=CCCC(=O)C[C@H](O)[N+](=O)[O-]**

atom x y z
C1 1.943 -3.028 1.632
C2 1.744 -1.971 0.846
C3 1.725 -0.555 1.336
C4 0.338 0.073 1.238
C5 -0.144 0.273 -0.174
O6 0.593 0.171 -1.136
C7 -1.611 0.612 -0.341
C8 -1.938 1.253 -1.682
O9 -1.576 0.527 -2.778
N10 -1.270 2.643 -1.694
O11 -0.430 2.878 -2.536
O12 -1.647 3.409 -0.817
H13 2.125 -2.911 2.694
H14 1.938 -4.033 1.237
H15 1.574 -2.119 -0.214
H16 2.421 0.046 0.751
H17 2.050 -0.526 2.376
H18 -0.404 -0.525 1.774
H19 0.323 1.062 1.706
H20 -2.172 -0.324 -0.273
H21 -1.945 1.251 0.474
H22 -2.997 1.488 -1.748
H23 -0.639 0.305 -2.669

Double bonds: C1=C2, C5=O6, N10=O11

**C[S@](=O)[C@H]1O[C@H]1C1CCC1**

atom x y z
C1 -2.827 -1.957 -1.338
S2 -1.528 -0.791 -1.763
O3 -0.258 -1.548 -1.725
C4 -1.741 0.179 -0.254
O5 -1.573 -0.445 1.002
C6 -0.649 0.601 0.627
C7 0.787 0.242 0.454
C8 1.743 0.486 1.645
C9 2.806 0.951 0.626
C10 1.662 1.205 -0.379
H11 -2.874 -2.677 -2.150
H12 -2.552 -2.441 -0.404
H13 -3.775 -1.429 -1.247
H14 -2.623 0.808 -0.358
H15 -0.826 1.527 1.171
H16 0.873 -0.771 0.073
H17 1.974 -0.356 2.290
H18 1.396 1.321 2.256
H19 3.431 0.120 0.304
H20 3.441 1.791 0.899
H21 1.818 0.951 -1.426
H22 1.298 2.232 -0.305

Double bond: S2=O3

**N#CCC(=O)C(=O)C1CC1**

atom x y z
N1 -4.579 -1.470 -0.030
C2 -3.659 -0.780 -0.142
C3 -2.509 0.102 -0.285
C4 -1.202 -0.595 0.052
O5 -1.116 -1.745 0.395
C6 0.040 0.297 -0.081
O7 -0.113 1.450 -0.434
C8 1.338 -0.315 0.229
C9 2.381 0.604 0.839
C10 2.523 0.188 -0.575
H11 -2.617 0.975 0.357
H12 -2.449 0.487 -1.303
H13 1.317 -1.348 0.531
H14 3.028 0.161 1.579
H15 2.055 1.615 1.028
H16 3.271 -0.547 -0.828
H17 2.291 0.921 -1.333

Double bonds: C4=O5, C6=O7
Triple bond: N1#C2

**CN(C)CC(=O)O/N=C/S**

atom x y z
C1 -1.741 1.777 -0.954
N2 -0.289 1.816 -0.915
C3 0.214 2.644 0.169
C4 0.325 0.519 -0.980
C5 0.063 -0.413 0.198
O6 -0.604 -0.187 1.162
O7 0.735 -1.585 -0.037
N8 0.560 -2.530 1.010
C9 1.207 -3.584 0.701
S10 1.226 -4.965 1.757
H11 -2.062 1.195 -1.817
H12 -2.188 1.348 -0.051
H13 -2.114 2.794 -1.077
H14 -0.176 3.653 0.047
H15 1.300 2.692 0.109
H16 -0.069 2.276 1.161
H17 1.407 0.630 -1.069
H18 -0.010 0.000 -1.881
H19 1.772 -3.682 -0.220
H20 0.444 -4.398 2.685

Double bonds: C5=O6, N8=C9

**C=CO[C@H](C#N)/C=C/[N+](=O)[O-]**

atom x y z
C1 -1.621 -1.201 2.262
C2 -1.867 -0.298 1.318
O3 -0.989 0.202 0.394
C4 0.298 -0.354 0.387
C5 1.088 0.073 1.564
N6 1.730 0.398 2.468
C7 1.011 0.060 -0.864
C8 0.443 0.812 -1.793
N9 1.192 1.168 -2.993
O10 2.324 0.733 -3.134
O11 0.605 1.893 -3.784
H12 -0.656 -1.646 2.442
H13 -2.435 -1.491 2.908
H14 -2.834 0.158 1.180
H15 0.236 -1.448 0.415
H16 2.029 -0.281 -0.995
H17 -0.552 1.220 -1.777

Double bonds: C1=C2, C7=C8, N9=O10
Triple bond: C5#N6

**N#Cc1ccc(/C(Cc2cccs2)=N\O)cc1**

atom x y z
N1 -1.823 3.033 -4.245
C2 -1.375 2.244 -3.526
C3 -0.820 1.266 -2.636
C4 0.518 1.354 -2.248
C5 1.053 0.404 -1.394
C6 0.258 -0.636 -0.910
C7 0.803 -1.627 0.049
C8 0.088 -1.829 1.359
C9 0.035 -0.563 2.159
C10 -1.063 0.180 2.493
C11 -0.737 1.352 3.230
C12 0.605 1.479 3.435
S13 1.476 0.180 2.737
N14 1.867 -2.320 -0.116
O15 2.479 -2.080 -1.352
C16 -1.082 -0.709 -1.291
C17 -1.622 0.229 -2.158
H18 1.128 2.165 -2.619
H19 2.089 0.466 -1.096
H20 0.599 -2.625 1.900
H21 -0.937 -2.155 1.175
H22 -2.067 -0.105 2.216
H23 -1.464 2.064 3.589
H24 1.129 2.259 3.960
H25 3.225 -2.683 -1.324
H26 -1.707 -1.509 -0.919
H27 -2.656 0.166 -2.464

Double bond: C7=N14
Triple bond: N1#C2
Aromatic bonds: C3:C4, C3:C17, C4:C5, C5:C6, C6:C16, C9:C10, C9:S13, C10:C11, C11:C12, C12:S13, C16:C17